Distorted molecules: calculated positions (bohr) and forces (hartree/bohr, ±0.00018); atoms in the order of the SMILES, hydrogens last

O=CC/C=C\CC(=O)O

Energy above the relaxed shape: 0.1895 hartree

atom x y z Fx Fy Fz
O1 1.681 -2.122 -2.780 -0.0005 0.0055 -0.0357
C2 1.105 -0.343 -4.136 0.0187 0.0257 0.3332
C3 0.344 2.296 -2.679 -0.0825 -0.0227 -0.0568
C4 1.127 2.358 0.000 0.1930 0.2061 -0.3569
C5 0.335 1.599 1.825 -0.1708 -0.1934 0.3375
C6 -1.820 -0.394 2.221 0.0275 0.0132 0.0672
C7 -0.856 -2.910 3.416 -0.0279 -0.0664 0.0625
O8 -1.717 -4.123 5.320 0.0198 0.0700 -0.0640
O9 0.941 -4.161 2.144 -0.0070 0.0173 -0.0006
H10 0.808 -0.198 -5.755 -0.0357 0.0010 -0.2723
H11 -2.108 2.422 -2.701 0.0651 -0.0131 -0.0044
H12 0.691 3.912 -4.089 0.0078 -0.0179 0.0331
H13 2.843 3.720 -0.003 -0.0208 -0.0260 0.0118
H14 1.336 1.675 3.502 0.0194 0.0173 0.0345
H15 -3.376 0.195 3.497 0.0109 0.0028 -0.0127
H16 -2.404 -0.784 0.453 -0.0332 -0.0204 -0.0584
H17 1.134 -3.213 0.622 0.0161 0.0010 -0.0180

C=C/C=C(/C(=O)C(C)(C)C)P(C)C

Energy above the relaxed shape: 0.4210 hartree

atom x y z Fx Fy Fz
C1 5.792 5.396 -1.824 -0.0668 0.0130 -0.1154
C2 4.747 3.705 -0.459 -0.0484 -0.0828 0.1215
C3 2.138 2.427 -0.853 0.1418 0.1655 -0.1424
C4 1.027 0.965 0.454 -0.1401 -0.1594 0.1729
C5 -1.931 0.020 -0.142 0.0816 0.0602 0.0509
O6 -3.451 0.734 1.333 -0.0373 0.0133 0.0335
C7 -2.524 -1.471 -2.243 0.0836 -0.0669 -0.0444
C8 0.287 -2.766 -2.879 -0.0553 -0.1489 0.0101
C9 -4.128 -3.666 -1.500 -0.0784 0.0095 0.0329
C10 -3.308 0.339 -4.495 -0.0526 -0.2120 -0.0242
P11 2.092 0.001 4.202 -0.0199 -0.0172 -0.0652
C12 -0.011 -2.916 4.489 0.4578 -0.0227 0.0549
C13 0.078 2.104 5.881 0.2154 0.0606 0.1105
H14 7.325 6.443 -1.451 0.0553 0.0319 0.0133
H15 4.701 5.755 -3.888 0.0335 -0.0040 0.0572
H16 5.468 3.051 1.711 -0.0103 0.0229 -0.0632
H17 1.263 3.118 -2.578 0.0013 -0.0008 -0.0084
H18 1.393 -4.534 -1.505 -0.0358 0.0688 -0.0150
H19 1.685 -1.833 -3.754 0.0461 0.0452 -0.0255
H20 -0.098 -4.555 -4.236 -0.0035 0.0451 0.0109
H21 -4.325 -4.854 -3.211 -0.0113 0.0041 0.0141
H22 -6.190 -2.646 -0.652 0.0529 -0.0373 -0.0332
H23 -3.564 -4.899 0.197 0.0038 0.0239 -0.0284
H24 -4.878 1.001 -3.811 -0.0827 0.0658 0.0207
H25 -1.687 0.941 -4.833 0.1283 0.0921 -0.0392
H26 -3.718 -1.233 -6.262 0.0052 0.0483 0.0471
H27 -1.559 -2.857 4.143 -0.3382 0.0092 -0.0681
H28 0.950 -3.054 6.374 -0.0371 -0.0207 -0.0021
H29 1.521 -4.274 3.249 -0.0590 0.0261 0.0298
H30 -1.536 1.877 5.381 -0.2024 -0.0155 -0.0580
H31 0.331 1.852 8.124 -0.0061 -0.0001 -0.0510
H32 0.948 4.032 5.521 -0.0214 -0.0170 0.0035